Conformers of COCN(C=O)Cc1ccco1, computed (gas phase, atoms numbered as in the SMILES, hydrogens last, from a machine-learned potential, ±0.4 kJ/mol):

{"conformer": "1", "shape": "C1-O2-C3-N4 -69°; O2-C3-N4-C5 107°; C3-N4-C5-O6 -175°; C3-N4-C7-C8 -63°; N4-C7-C8-C9 110°", "delta_e_kj_per_mol": 0.0}
{"conformer": "2", "shape": "C1-O2-C3-N4 64°; O2-C3-N4-C5 -107°; C3-N4-C5-O6 174°; C3-N4-C7-C8 -90°; N4-C7-C8-C9 -78°", "delta_e_kj_per_mol": 0.2}
{"conformer": "3", "shape": "C1-O2-C3-N4 -70°; O2-C3-N4-C5 108°; C3-N4-C5-O6 0°; C3-N4-C7-C8 -71°; N4-C7-C8-C9 109°", "delta_e_kj_per_mol": 0.6}
{"conformer": "4", "shape": "C1-O2-C3-N4 -173°; O2-C3-N4-C5 -101°; C3-N4-C5-O6 173°; C3-N4-C7-C8 50°; N4-C7-C8-C9 -115°", "delta_e_kj_per_mol": 5.0}
{"conformer": "5", "shape": "C1-O2-C3-N4 174°; O2-C3-N4-C5 103°; C3-N4-C5-O6 -179°; C3-N4-C7-C8 -88°; N4-C7-C8-C9 -97°", "delta_e_kj_per_mol": 5.1}